Conformers (calculated, gas phase, atoms numbered as in the SMILES, hydrogens last, ±0.4 kJ/mol):

**C=C(C)[C@@H](O)[C@H](O)CCl**

conformer,shape,ΔE (kJ/mol)
1,C1-C2-C4-O5 126°; C2-C4-O5-H16 169°; C2-C4-C6-O7 -178°; C4-C6-O7-H18 180°; C4-C6-C8-Cl9 178°; hydrogen bond O5-H···O7 2.18 Å,0.0
2,C1-C2-C4-O5 -14°; C2-C4-O5-H16 -50°; C2-C4-C6-O7 -69°; C4-C6-O7-H18 -39°; C4-C6-C8-Cl9 -68°; hydrogen bond O7-H···O5 2.15 Å,3.3
3,C1-C2-C4-O5 135°; C2-C4-O5-H16 81°; C2-C4-C6-O7 -74°; C4-C6-O7-H18 -167°; C4-C6-C8-Cl9 176°; hydrogen bond O5-H···O7 2.17 Å,4.5
4,C1-C2-C4-O5 125°; C2-C4-O5-H16 -69°; C2-C4-C6-O7 -178°; C4-C6-O7-H18 43°; C4-C6-C8-Cl9 57°; hydrogen bond O7-H···O5 2.17 Å,5.1
5,C1-C2-C4-O5 -118°; C2-C4-O5-H16 75°; C2-C4-C6-O7 -72°; C4-C6-O7-H18 -165°; C4-C6-C8-Cl9 176°,5.8

**OOC/C=C/c1ccc(F)cc1**

conformer,shape,ΔE (kJ/mol)
1,H13-O1-O2-C3 89°; O1-O2-C3-C4 -72°; O2-C3-C4-C5 113°; C4-C5-C6-C7 165°,0.0
2,H13-O1-O2-C3 -121°; O1-O2-C3-C4 -66°; O2-C3-C4-C5 125°; C4-C5-C6-C7 -9°,3.1
3,H13-O1-O2-C3 117°; O1-O2-C3-C4 172°; O2-C3-C4-C5 119°; C4-C5-C6-C7 171°,3.4
4,H13-O1-O2-C3 -119°; O1-O2-C3-C4 70°; O2-C3-C4-C5 114°; C4-C5-C6-C7 -12°,4.1
5,H13-O1-O2-C3 -120°; O1-O2-C3-C4 177°; O2-C3-C4-C5 117°; C4-C5-C6-C7 171°,4.2

**NC(=O)OC[C@@H]1[C@@H](OCc2nnon2)[C@@H](S)C[C@@H]1N**

conformer,shape,ΔE (kJ/mol)
1,H20-N1-C2-O3 167°; N1-C2-O4-C5 -173°; C2-O4-C5-C6 91°; O4-C5-C6-C7 -69°; C6-C7-O8-C9 -156°,0.0
2,H20-N1-C2-O3 164°; N1-C2-O4-C5 -178°; C2-O4-C5-C6 82°; O4-C5-C6-C7 -165°; C6-C7-O8-C9 -66°,1.1
3,H20-N1-C2-O3 9°; N1-C2-O4-C5 176°; C2-O4-C5-C6 -88°; O4-C5-C6-C7 -62°; C6-C7-O8-C9 -78°,1.3
4,H20-N1-C2-O3 14°; N1-C2-O4-C5 -178°; C2-O4-C5-C6 105°; O4-C5-C6-C7 45°; C6-C7-O8-C9 -143°; hydrogen bond N19-H···O3 2.13 Å,5.3
5,H20-N1-C2-O3 15°; N1-C2-O4-C5 -175°; C2-O4-C5-C6 82°; O4-C5-C6-C7 170°; C6-C7-O8-C9 -141°,6.1

**NC(=O)OC[C@@H]1[C@@H](OCc2nnon2)[C@@H](S)C[C@H]1N**

conformer,shape,ΔE (kJ/mol)
1,H20-N1-C2-O3 -13°; N1-C2-O4-C5 -179°; C2-O4-C5-C6 -179°; O4-C5-C6-C7 -63°; C6-C7-O8-C9 -76°; hydrogen bond N1-H···N11 2.27 Å,0.0
2,H20-N1-C2-O3 -16°; N1-C2-O4-C5 173°; C2-O4-C5-C6 -166°; O4-C5-C6-C7 -65°; C6-C7-O8-C9 -150°,3.4
3,H20-N1-C2-O3 -16°; N1-C2-O4-C5 177°; C2-O4-C5-C6 -77°; O4-C5-C6-C7 -57°; C6-C7-O8-C9 -78°,3.7
4,H20-N1-C2-O3 -165°; N1-C2-O4-C5 179°; C2-O4-C5-C6 -180°; O4-C5-C6-C7 -67°; C6-C7-O8-C9 -134°; hydrogen bond N1-H···N12 2.27 Å,3.9
5,H20-N1-C2-O3 -16°; N1-C2-O4-C5 -177°; C2-O4-C5-C6 73°; O4-C5-C6-C7 178°; C6-C7-O8-C9 -72°,4.7